Computed reaction enthalpies from bond strengths (gas phase, 298.15 K, bond dissociation enthalpies in kcal/mol, ±0.5 kcal/mol):

N=C(CC(N)=O)OCCCl + N -> N=C(CC(N)=O)OCN + CCl: ΔH 5.7 kcal/mol
  broken: C-C in N=C(CC(N)=O)OCCCl 89.7, N-H in N 107.2
  formed: C-N in N=C(CC(N)=O)OCN 92.1, C-H in CCl 99.1